## Computed bond lengths and angles of C[C@@]1(C#N)SCCC[C@@]1(C#N)N[C@@H]1C[C@@H]2CCCS[C@H]2N1 (isolated molecules, atoms numbered as in the SMILES, hydrogens last)

bond: length (Å)
C1-C2: 1.533
C2-C3: 1.468
C3#N4: 1.157
C2-S5: 1.828
S5-C6: 1.808
C6-C7: 1.519
C7-C8: 1.525
C8-C9: 1.535
C9-C10: 1.489
C10#N11: 1.157
C9-N12: 1.461
N12-C13: 1.460
C13-C14: 1.552
C14-C15: 1.526
C15-C16: 1.516
C16-C17: 1.529
C17-C18: 1.524
C18-S19: 1.816
S19-C20: 1.798
C20-N21: 1.459
C9-C2: 1.565
N21-C13: 1.477
C20-C15: 1.524
C1-H22: 1.087
C1-H23: 1.087
C1-H24: 1.086
C6-H25: 1.089
C6-H26: 1.090
C7-H27: 1.091
C7-H28: 1.091
C8-H29: 1.089
C8-H30: 1.087
N12-H31: 1.014
C13-H32: 1.095
C14-H33: 1.093
C14-H34: 1.088
C15-H35: 1.095
C16-H36: 1.091
C16-H37: 1.095
C17-H38: 1.092
C17-H39: 1.092
C18-H40: 1.092
C18-H41: 1.089
C20-H42: 1.096
N21-H43: 1.016

angle: value (degrees)
C1-C2-C3: 108.2
C1-C2-S5: 111.6
C1-C2-C9: 112.2
C3-C2-S5: 105.5
C3-C2-C9: 108.2
S5-C2-C9: 110.8
C2-C3-N4: 176.9
C2-S5-C6: 98.2
S5-C6-C7: 112.2
C6-C7-C8: 113.3
C7-C8-C9: 113.6
C8-C9-C10: 108.0
C8-C9-N12: 111.5
C8-C9-C2: 110.6